**Geometry and vibrations of CO/C(Cc1ccc(OC)cc1)=N\C[C@H]1CO1, C13H17NO3 (computed, gas phase, Å, at the energy minimum)**

34
CO/C(Cc1ccc(OC)cc1)=N\C[C@H]1CO1 C13H17NO3
H 0.999 0.372 1.852
C -0.573 1.153 -0.145
H 3.905 2.678 -2.915
H 2.750 0.655 1.774
H -1.797 0.449 2.192
C -3.128 -4.178 2.570
C 2.123 3.869 -2.478
H 1.640 2.023 1.592
N 0.911 1.301 -2.028
H -2.646 -1.742 2.879
H -1.238 1.575 -0.897
H -0.568 1.831 0.709
H -4.018 -3.551 2.641
C -2.171 -1.640 1.915
O 1.849 0.734 -0.018
O 2.752 3.370 -1.289
H -1.304 -3.417 -0.825
H -2.467 -3.967 3.412
C 1.786 0.963 1.384
C -0.931 -1.316 -0.552
C 2.258 1.272 -2.571
H 1.044 3.797 -2.477
C 2.902 2.636 -2.502
H -0.448 -1.194 -1.514
O -2.465 -3.986 1.336
C -1.405 -2.559 -0.177
H -3.420 -5.223 2.593
H 2.554 4.781 -2.870
C -2.031 -2.727 1.061
C -1.065 -0.209 0.292
C 0.788 1.098 -0.781
C -1.684 -0.392 1.520
H 2.903 0.554 -2.062
H 2.196 0.989 -3.622

Vibrational wavenumbers, cm⁻¹: 18, 25, 42, 56, 83, 92, 108, 120, 159, 200, 214, 252, 260, 299, 316, 341, 364, 379, 420, 426, 452, 522, 532, 610, 637, 655, 708, 720, 769, 784, 810, 828, 844, 859, 863, 929, 948, 953, 986, 994, 1032, 1047, 1083, 1105, 1115, 1129, 1142, 1164, 1173, 1181, 1183, 1184, 1196, 1213, 1223, 1224, 1272, 1285, 1299, 1304, 1323, 1338, 1369, 1376, 1437, 1454, 1478, 1480, 1484, 1504, 1506, 1512, 1516, 1518, 1527, 1554, 1629, 1665, 1726, 3020, 3039, 3041, 3061, 3086, 3088, 3114, 3118, 3118, 3128, 3157, 3158, 3166, 3178, 3205, 3218, 3219
Zero-point energy: 746 kJ/mol
Entropy at 298.15 K (vibrations below 60 cm^-1 counted as 60): 551.8 J/(mol K)
Rotational constants (GHz): 1.502, 0.186, 0.179